A molecule relaxed and distorted, computed positions (Å). Atoms in the order of the SMILES, hydrogens last

## C=CC[SiH2]Cc1ccc(OC)cc1

Relaxed:
atom x y z
C1 0.14 -2.88 1.87
C2 0.26 -3.38 0.64
C3 0.89 -2.67 -0.52
Si4 -0.37 -2.26 -1.85
C5 -1.63 -1.03 -1.21
C6 -0.97 0.25 -0.77
C7 -0.78 0.53 0.58
C8 -0.13 1.69 1.00
C9 0.34 2.60 0.06
O10 0.98 3.76 0.35
C11 1.21 4.03 1.72
C12 0.15 2.34 -1.30
C13 -0.50 1.18 -1.70
H14 0.54 -1.90 2.11
H15 -0.34 -3.43 2.66
H16 -0.14 -4.37 0.44
H17 1.37 -1.75 -0.19
H18 1.66 -3.30 -0.98
H19 -1.05 -3.51 -2.27
H20 0.32 -1.69 -3.02
H21 -2.18 -1.48 -0.38
H22 -2.36 -0.83 -2.01
H23 -1.14 -0.16 1.32
H24 0.00 1.87 2.06
H25 1.82 3.26 2.18
H26 0.27 4.13 2.26
H27 1.74 4.98 1.75
H28 0.51 3.05 -2.03
H29 -0.63 0.99 -2.76

7.29 eV higher:
atom x y z
C1 0.28 -2.88 1.88
C2 0.17 -3.32 0.82
C3 0.93 -2.72 -0.60
Si4 -0.39 -2.31 -1.78
C5 -1.63 -1.03 -1.31
C6 -0.97 0.30 -0.88
C7 -0.82 0.60 0.74
C8 -0.12 1.64 1.11
C9 0.33 2.57 0.07
O10 0.96 3.83 0.24
C11 1.34 4.06 1.64
C12 0.18 2.41 -1.26
C13 -0.49 1.16 -1.64
H14 0.54 -1.97 2.21
H15 -0.32 -3.49 2.74
H16 -0.27 -4.33 0.38
H17 1.38 -1.82 -0.21
H18 1.53 -3.34 -0.92
H19 -1.14 -3.49 -2.24
H20 0.39 -1.76 -2.95
H21 -2.18 -1.40 -0.38
H22 -2.37 -0.83 -1.91
H23 -1.20 -0.06 1.42
H24 0.08 1.84 1.99
H25 1.80 3.15 2.18
H26 0.19 4.13 2.23
H27 1.75 4.92 1.65
H28 0.45 3.09 -2.03
H29 -0.69 0.97 -2.74